Reaction enthalpies from bond strengths, calculated (isolated molecules, 298.15 K, bond dissociation enthalpies in kJ/mol, ±2 kJ/mol)

OCC1CSCS1 + ClCl (chlorine) -> Cl (hydrogen chloride) + OCC1(Cl)CSCS1: ΔH -126 kJ/mol
  broken: H-C in OCC1CSCS1 384, Cl-Cl in ClCl (chlorine) 242
  formed: H-Cl in Cl (hydrogen chloride) 431, C-Cl in OCC1(Cl)CSCS1 321

C#CCC(=O)OCC(N)=O + [H][H] (hydrogen) -> NC=O (formamide) + C#CCC(=O)OC: ΔH -12 kJ/mol
  broken: C-C in C#CCC(=O)OCC(N)=O 363, H-H in [H][H] (hydrogen) 435
  formed: C-H in NC=O (formamide) 393, C-H in C#CCC(=O)OC 417

COc1ccc(C=CC(=O)OCN)cc1 + OO (hydrogen peroxide) -> COc1ccc(C=CO)cc1 + NCOC(=O)O: ΔH -268 kJ/mol
  broken: C-C in COc1ccc(C=CC(=O)OCN)cc1 442, O-O in OO (hydrogen peroxide) 210
  formed: C-O in COc1ccc(C=CO)cc1 456, C-O in NCOC(=O)O 464

O=CN(Cc1ccccc1)CC1CC1 + Br (hydrogen bromide) -> BrC1CC1 (bromocyclopropane) + CN(C=O)Cc1ccccc1: ΔH 37 kJ/mol
  broken: C-C in O=CN(Cc1ccccc1)CC1CC1 390, Br-H in Br (hydrogen bromide) 365
  formed: C-Br in BrC1CC1 (bromocyclopropane) 324, C-H in CN(C=O)Cc1ccccc1 394